# Reaction energies (computed, isolated molecules, 298.15 K, from a machine-learned potential, ±3 kJ/mol)

reaction	type	reaction enthalpy (kJ/mol)
Cc1onnc1C(C)C + chlorine, ClCl ⇌ Cc1onnc1C(C)CCl + hydrogen chloride, Cl	chlorination of a saturated carbon	-121.3
Cc1onnc1C(F)(F)F + chlorine, ClCl ⇌ FC(F)(F)c1nnoc1CCl + hydrogen chloride, Cl	chlorination of a saturated carbon	-91.8
Cc1onnc1[N+](=O)[O-] + chlorine, ClCl ⇌ O=[N+]([O-])c1nnoc1CCl + hydrogen chloride, Cl	chlorination of a saturated carbon	-89.6